## Heats of reaction (calculated, gas phase, 298.15 K, from a machine-learned potential, ±0.02 eV)

{"reaction": "NCOC(Cl)Br + Cl → NCOCBr + ClCl", "delta_h_ev": 1.209}
{"reaction": "NCOCN + Br → NCOCBr + N", "delta_h_ev": -0.092}
{"reaction": "NC(Cl)OCBr + Cl → NCOCBr + ClCl", "delta_h_ev": 1.418}
{"reaction": "NCOCCl + Br → NCOCBr + Cl", "delta_h_ev": -0.080}
{"reaction": "SC1CCCC(Cl)O1 + Cl → SC1CCCCO1 + ClCl", "delta_h_ev": 1.436}
{"reaction": "SC1(Cl)CCCCO1 + Cl → SC1CCCCO1 + ClCl", "delta_h_ev": 1.354}
{"reaction": "NC(N)Cl + Cl → NCN + ClCl", "delta_h_ev": 1.581}
{"reaction": "C#CCC(O)(CC#N)OC → C#CCC(=O)CC#N + CO", "delta_h_ev": 0.562}
{"reaction": "C#CC + CC(=O)CC#N → C#CCC(=O)CC#N + C", "delta_h_ev": 0.020}
{"reaction": "C#CCC(CC#N)=NO + O → C#CCC(=O)CC#N + NO", "delta_h_ev": 0.505}
{"reaction": "C#CCC(=O)CC(N)=O → C#CCC(=O)CC#N + O", "delta_h_ev": 0.889}
{"reaction": "CS(=O)CC(C=O)C1CO1 + O → CSCC(C=O)C1CO1 + OO", "delta_h_ev": 2.246}
{"reaction": "CC1CO1 + CSCCC=O → CSCC(C=O)C1CO1 + C", "delta_h_ev": -0.125}
{"reaction": "CCSC + O=CCC1CO1 → CSCC(C=O)C1CO1 + C", "delta_h_ev": -0.174}
{"reaction": "CSCC(C=O)C(O)CO → CSCC(C=O)C1CO1 + O", "delta_h_ev": 1.080}
{"reaction": "CC1CCN(Cl)C1 + CN → NCC1CCN(Cl)C1 + C", "delta_h_ev": -0.215}
{"reaction": "NC(Cl)C1CCN(Cl)C1 + Cl → NCC1CCN(Cl)C1 + ClCl", "delta_h_ev": 1.570}
{"reaction": "NCC1(Cl)CCN(Cl)C1 + Cl → NCC1CCN(Cl)C1 + ClCl", "delta_h_ev": 1.407}
{"reaction": "CCC + Cc1c[nH]cn1 → CC(C)c1c[nH]cn1 + C", "delta_h_ev": -0.180}
{"reaction": "CC(C)(Cl)c1c[nH]cn1 + Cl → CC(C)c1c[nH]cn1 + ClCl", "delta_h_ev": 1.435}
{"reaction": "CC + CCc1c[nH]cn1 → CC(C)c1c[nH]cn1 + C", "delta_h_ev": -0.183}
{"reaction": "CC(C)c1c[nH]c([N+](=O)[O-])n1 + O → CC(C)c1c[nH]cn1 + O[N+](=O)[O-]", "delta_h_ev": 1.186}
{"reaction": "BrCC(Br)CC1CCCO1 → C=CCC1CCCO1 + BrBr", "delta_h_ev": 1.321}
{"reaction": "ClCCCC1CCCO1 → C=CCC1CCCO1 + Cl", "delta_h_ev": 0.661}
{"reaction": "CC(Cl)CC1CCCO1 → C=CCC1CCCO1 + Cl", "delta_h_ev": 0.796}
{"reaction": "OCCCC1CCCO1 → C=CCC1CCCO1 + O", "delta_h_ev": 0.460}